## Computed electron affinities of radicals (gas phase, 298.15 K, ±0.5 kcal/mol)

radical: anion, electron affinity (kcal/mol)
ClC1=N[N]C(C2CC2)=C1: Clc1cc(C2CC2)[n-]n1, 69.9
[O]c1nccc(Cc2ccccc2)n1: [O-]c1nccc(Cc2ccccc2)n1, 75.8
CC(C)(C)C[N]C(=O)OCS(C)(=O)=O: CC(C)(C)C[N-]C(=O)OCS(C)(=O)=O, 79.1
CC(C)(C)CNC(=O)O[CH]S(C)(=O)=O: CC(C)(C)CNC(=O)O[CH-]S(C)(=O)=O, 47.6
[CH2]S(=O)(=O)COC(=O)NCC(C)(C)C: [CH2-]S(=O)(=O)COC(=O)NCC(C)(C)C, 55.7
[O]C1C=CNC=C1: [O-]C1C=CNC=C1, 41.9
OC1C=C[N]C=C1: OC1C=C[N-]C=C1, 46.8
C=C[C](N)C(=O)OCC1CC1: C=C[C-](N)C(=O)OCC1CC1, 29.7
C=CC([NH])C(=O)OCC1CC1: C=CC([NH-])C(=O)OCC1CC1, 31.0